Conformers, computed (isolated molecules, atoms numbered as in the SMILES, hydrogens last, from a machine-learned potential, ±0.4 kJ/mol)

N[C@@H]1OC[C@H](Sc2cnncn2)C[C@H]1B(O)O

conformer: shape | energy above the lowest (kJ/mol)
- 1: H18-N1-C2-O3 -58°; C4-C5-S6-C7 158°; C5-S6-C7-C8 179°; C13-C14-B15-O16 -26°; C14-B15-O16-H29 -178°; N1 on C2 equatorial; S6 on C5 axial; B15 on C14 equatorial; hydrogen bond O17-H···N1 1.94 Å | 0.00
- 2: H18-N1-C2-O3 -59°; C4-C5-S6-C7 80°; C5-S6-C7-C8 179°; C13-C14-B15-O16 154°; C14-B15-O16-H29 0°; N1 on C2 equatorial; S6 on C5 axial; B15 on C14 equatorial; hydrogen bond O16-H···N1 1.92 Å | 17.03
- 3: H18-N1-C2-O3 65°; C4-C5-S6-C7 164°; C5-S6-C7-C8 178°; C13-C14-B15-O16 162°; C14-B15-O16-H29 -1°; hydrogen bond O16-H···N1 2.03 Å | 20.72
- 4: H18-N1-C2-O3 -54°; C4-C5-S6-C7 166°; C5-S6-C7-C8 -1°; C13-C14-B15-O16 162°; C14-B15-O16-H29 -1°; hydrogen bond O16-H···N1 2.04 Å | 29.84
- 5: H18-N1-C2-O3 68°; C4-C5-S6-C7 73°; C5-S6-C7-C8 -179°; C13-C14-B15-O16 -104°; C14-B15-O16-H29 179° | 51.42

c1csc([C@@H]2CO2)c1

conformer: shape; energy above the lowest (kJ/mol)
- 1: S3-C4-C5-C6 -122°; 0.00
- 2: S3-C4-C5-C6 111°; 5.91

C=C[C@@H](C)S/C=C/C(=O)OC

conformer: shape | energy above the lowest (kJ/mol)
- 1: C1-C2-C3-C4 127°; C2-C3-S5-C6 62°; C3-S5-C6-C7 172°; C6-C7-C8-O9 0°; C7-C8-O10-C11 -180° | 0.00
- 2: C1-C2-C3-C4 -7°; C2-C3-S5-C6 -61°; C3-S5-C6-C7 -174°; C6-C7-C8-O9 -2°; C7-C8-O10-C11 180° | 2.01
- 3: C1-C2-C3-C4 125°; C2-C3-S5-C6 61°; C3-S5-C6-C7 177°; C6-C7-C8-O9 -178°; C7-C8-O10-C11 -180° | 3.43
- 4: C1-C2-C3-C4 -6°; C2-C3-S5-C6 -61°; C3-S5-C6-C7 -172°; C6-C7-C8-O9 178°; C7-C8-O10-C11 180° | 5.34
- 5: C1-C2-C3-C4 -5°; C2-C3-S5-C6 161°; C3-S5-C6-C7 174°; C6-C7-C8-O9 2°; C7-C8-O10-C11 180° | 5.52